Geometry (calculated, gas phase, Å, at the energy minimum)

50
C19H26N3PS
C -0.188 -0.250 0.900
C -2.587 2.640 -1.610
H -5.552 0.728 0.949
H 5.076 -0.867 -1.257
N 3.127 -0.332 0.442
N 0.815 -2.685 -0.961
H 1.155 -2.962 -1.873
S 0.280 2.475 -1.542
H -2.995 2.598 -2.619
H -1.994 -0.646 -0.196
H 0.385 -0.315 -1.181
H -2.245 -0.146 1.477
C -1.353 1.773 -1.325
H -6.093 2.200 -1.094
H 5.612 -3.083 3.126
C -1.652 0.044 0.579
C 6.304 -2.171 -0.059
H -0.987 3.976 2.685
H -1.438 0.848 -1.898
C 4.386 -1.808 1.920
C 4.224 -1.184 0.680
C -1.249 3.258 1.947
C -1.915 1.464 0.092
H 0.127 0.332 1.769
C -3.327 1.859 -0.490
H -5.372 2.060 -2.711
H -0.124 -1.301 1.184
C 5.497 -2.607 2.162
N 1.872 -2.205 -0.169
H 0.415 -3.495 -0.509
H 3.638 -1.654 2.686
P -4.339 0.476 -1.174
H 2.720 -2.750 -0.137
C 1.222 1.495 -0.338
H 7.324 -3.414 1.367
C -1.531 2.453 1.094
H -6.522 0.846 -2.159
H -3.933 2.462 0.188
C 5.195 -1.368 -0.306
C 2.036 -0.846 0.009
C 6.460 -2.795 1.175
H -4.464 -0.675 0.974
H -2.419 3.676 -1.322
C -5.162 -0.106 0.363
H -5.988 -0.765 0.094
C -5.712 1.501 -1.841
H 7.049 -2.303 -0.831
C 0.822 0.019 -0.239
H 2.257 1.580 -0.659
H 1.145 1.970 0.638

Structure: C#C[C@]12CC[C@H](/C(=N/c3ccccc3)NN)CS[C@@H]1C[C@H]2P(C)C